## Calculated conformers (gas phase, atoms numbered as in the SMILES, hydrogens last, machine-learned potential, ±0.1 kcal/mol)

### CCCNS(=O)(=O)CC

conformer	shape	energy above the lowest (kcal/mol)
1	C1-C2-C3-N4 -179°; C2-C3-N4-S5 -84°; C3-N4-S5-O6 17°; N4-S5-C8-C9 -65°	0.00
2	C1-C2-C3-N4 179°; C2-C3-N4-S5 82°; C3-N4-S5-O6 -5°; N4-S5-C8-C9 -61°	0.02
3	C1-C2-C3-N4 63°; C2-C3-N4-S5 -169°; C3-N4-S5-O6 -153°; N4-S5-C8-C9 65°	0.38
4	C1-C2-C3-N4 177°; C2-C3-N4-S5 77°; C3-N4-S5-O6 10°; N4-S5-C8-C9 -63°	0.41
5	C1-C2-C3-N4 -61°; C2-C3-N4-S5 -78°; C3-N4-S5-O6 -10°; N4-S5-C8-C9 -180°	0.63

### CP(C)[C@@](N)(C#N)Cc1ccc([N+](=O)[O-])cc1

conformer	shape	energy above the lowest (kcal/mol)
1	C1-P2-C4-N5 -70°; P2-C4-N5-H24 -58°; P2-C4-C8-C9 171°; C4-C8-C9-C10 83°; C11-C12-N13-O14 -179°	0.00
2	C1-P2-C4-N5 179°; P2-C4-N5-H24 173°; P2-C4-C8-C9 177°; C4-C8-C9-C10 -94°; C11-C12-N13-O14 0°	0.85
3	C1-P2-C4-N5 -158°; P2-C4-N5-H24 -61°; P2-C4-C8-C9 -56°; C4-C8-C9-C10 103°; C11-C12-N13-O14 179°	1.28
4	C1-P2-C4-N5 -69°; P2-C4-N5-H24 -64°; P2-C4-C8-C9 64°; C4-C8-C9-C10 -91°; C11-C12-N13-O14 179°	1.57